Enthalpies of isomers (computed, isolated molecules, 298.15 K):

C8H11N (±0.018 eV)

| isomer | relative enthalpy (eV) |
| --- | --- |
| CCc1cccc(N)c1 | 0.000 |
| CCc1ccccc1N | 0.006 |
| Cc1ccc(C2CC2)[nH]1 | 1.174 |

C9H11NO2S (±0.01 eV)

| isomer | relative enthalpy (eV) |
| --- | --- |
| O=C1N[C@@H](CCO)[C@H]1c1cccs1 | 0.000 |
| O=C1N[C@@H](CCO)[C@@H]1c1cccs1 | 0.008 |

C10H12N4O2S (±0.03 eV)

| isomer | relative enthalpy (eV) |
| --- | --- |
| CC(C)c1nc(/C=C/C#N)nc(S(C)(=O)=O)n1 | 0.000 |
| COC(=O)[C@@H]1CNCC[C@H]1C#Cc1nnsn1 | 1.387 |

C10H20N2O2SSi (±0.011 eV)

| isomer | relative enthalpy (eV) |
| --- | --- |
| C[C@@H]([C@H](O)CCO)[Si](C)(C)c1nc[nH]c1S | 0.000 |
| C[C@@H]([C@@H](O)CCO)[Si](C)(C)c1nc[nH]c1S | 0.100 |